Calculated reaction enthalpies from bond strengths (isolated molecules, 298.15 K, bond dissociation enthalpies in kJ/mol, ±2 kJ/mol)

COP(C)(=O)OCSC + hydrogen peroxide (OO) -> COP(C)(=O)O + CSCOO
Broken: P-O in COP(C)(=O)OCSC 455, O-O in hydrogen peroxide (OO) 210
Formed: P-O in COP(C)(=O)O 508, O-O in CSCOO 183
ΔH = 665 - 691 = -26 kJ/mol

C#CCCP(C)(C)=O + hydrogen peroxide (OO) -> hydroxyacetylene (C#CO) + CP(C)(=O)CCO
Broken: C-C in C#CCCP(C)(C)=O 518, O-O in hydrogen peroxide (OO) 210
Formed: C-O in hydroxyacetylene (C#CO) 512, C-O in CP(C)(=O)CCO 405
ΔH = 728 - 917 = -189 kJ/mol